Calculated reaction energies (gas phase, 298.15 K, machine-learned potential, ±0.6 kcal/mol)

| reaction | reaction enthalpy (kcal/mol) |
| --- | --- |
| CSCC(=C=O)C(C)C + ClCl ⇌ CSCC(=C=O)C(C)CCl + Cl | -28.8 |
| CSCC(=C=O)C(C)C + C ⇌ CCC + CSCC(C)=C=O | 4.7 |